**Reaction enthalpies from bond strengths, calculated (isolated molecules, 298.15 K, bond dissociation enthalpies in kJ/mol, ±3 kJ/mol)**

c1cc2ccc(C3CC3)nc2cc1C1CC1 + CCl -> Cc1ccc2ccc(C3CC3)nc2c1 + ClC1CC1
Broken: C-C in c1cc2ccc(C3CC3)nc2cc1C1CC1 471.8, C-Cl in CCl 349.7
Formed: C-C in Cc1ccc2ccc(C3CC3)nc2c1 433.3, C-Cl in ClC1CC1 383.8
ΔH = 821.5 - 817.1 = 4.4 kJ/mol